## Bond dissociation enthalpies (computed, isolated molecules, 298.15 K, machine-learned potential, ±0.02 eV)

### NC(CS)CC(=O)O

bond: radicals formed | bond dissociation enthalpy (eV)
C-N: amino radical, [NH2] + O=C(O)C[CH]CS | 3.798
C-C: N[CH]CC(=O)O + [CH2]S | 3.369
C-S: [CH2]C(N)CC(=O)O + sulfanyl radical, [SH] | 3.306
C-C: N[CH]CS + [CH2]C(=O)O | 3.440
C-C: [CH2]C(N)CS + O=[C]O | 4.095
C-O: NC(CS)C[C]=O + hydroxyl radical, [OH] | 4.786
N-H: [NH]C(CS)CC(=O)O + hydrogen atom, [H] | 4.438
C-H: N[C](CS)CC(=O)O + hydrogen atom, [H] | 3.935
C-H: NC([CH]S)CC(=O)O + hydrogen atom, [H] | 4.053
S-H: NC(C[S])CC(=O)O + hydrogen atom, [H] | 3.795
C-H: NC([CH]C(=O)O)CS + hydrogen atom, [H] | 4.193
O-H: NC(CS)CC([O])=O + hydrogen atom, [H] | 4.813

### FC(F)c1ncon1

C-F: fluorine atom, [F] + F[CH]c1ncon1 | 4.735
C-C: F[CH]F + [c]1ncon1 | 4.737
C-H: F[C](F)c1ncon1 + hydrogen atom, [H] | 4.232
C-H: FC(F)c1n[c]on1 + hydrogen atom, [H] | 5.203

### NC(=O)c1nocc1F

C-N: amino radical, [NH2] + O=[C]c1nocc1F | 4.477
C-C: N[C]=O + Fc1[c]noc1 | 4.570
C-F: NC(=O)c1[c]con1 + fluorine atom, [F] | 5.433
N-H: [NH]C(=O)c1nocc1F + hydrogen atom, [H] | 5.043
C-H: NC(=O)c1no[c]c1F + hydrogen atom, [H] | 5.262